Calculated geometry (gas phase, Å, at the energy minimum):

22
C10H11N
C 0.0938 1.0453 -0.6519
N 0.8573 -0.3763 1.1776
C -1.3702 1.7177 -2.4560
C -1.0960 1.6147 -1.0944
C -0.4544 1.2445 -3.3864
H 1.9248 0.1093 -1.2492
C 1.0085 0.5690 -1.5921
H 1.4228 -2.7748 2.0091
H 1.4505 0.2945 -3.6697
C 0.3985 0.9564 0.8223
H -2.2991 2.1617 -2.7857
C -0.1304 -3.0016 3.4274
H -0.6872 -0.5477 2.5506
C 0.5589 -2.3394 2.4931
H 1.2071 1.6508 1.0637
H 0.1475 -3.9978 3.7362
H -0.4842 1.2568 1.3998
C 0.7356 0.6679 -2.9499
H -0.9933 -2.5542 3.9031
H -1.8151 1.9787 -0.3716
H -0.6658 1.3197 -4.4437
C 0.1903 -0.9956 2.0677

Structure: C=C/C=N/Cc1ccccc1